**Computed tautomeric equilibria (isolated molecules, 298.15 K, ±0.5 kcal/mol)**

| tautomer A | tautomer B | ΔH (A to B) (kcal/mol) | ΔG (A to B) (kcal/mol) |
| --- | --- | --- | --- |
| CC(=O)c1nc(C(F)(F)F)cs1 | C=C(O)c1nc(C(F)(F)F)cs1 | 9.5 | 10.3 |
| CC(=O)c1nc(C(N)=O)cs1 | CC(=O)c1nc(C(=N)O)cs1 | 12.5 | 13.0 |
| CC(=O)c1nc(C(N)=O)cs1 | C=C(O)c1nc(C(=N)O)cs1 | 22.3 | 23.4 |
| CC(=O)c1nc(C(N)=O)cs1 | C=C(O)c1nc(C(N)=O)cs1 | 10.0 | 10.7 |
| CC(=O)c1nc(C=O)cs1 | C=C(O)c1nc(C=O)cs1 | 9.6 | 10.5 |